# Calculated isomers (isolated molecules, 298.15 K)

## C10H19NO2S (±0.2 kcal/mol)

| isomer | enthalpy above the lowest of these (kcal/mol) |
| --- | --- |
| CS[C@H]1[C@@H](CCO)CCC[C@H]1C(N)=O | 0.0 |
| CS[C@H]1[C@@H](CCO)CCC[C@@H]1C(N)=O | 0.1 |
| CS[C@H]1[C@H](CCO)CCC[C@@H]1C(N)=O | 0.2 |
| CS[C@H]1[C@H](CCO)CCC[C@H]1C(N)=O | 2.6 |

## C8H12N2O2 (±0.5 kcal/mol)

| isomer | enthalpy above the lowest of these (kcal/mol) |
| --- | --- |
| CCOc1cc(CCO)ncn1 | 0.0 |
| CC(=O)c1cc[nH]c1COCN | 6.3 |
| CC(=O)c1c(C)cnn1CCO | 11.5 |
| CN(C)c1ccc(O)cc1NO | 44.3 |
| N#C[C@H]1COC[C@H]2[C@@H]1[N@]2CCO | 45.6 |
| CNCOc1cccc(NO)c1 | 48.3 |
| C#C[C@H]1N[C@](O)(OC)N[C@H]2C[C@@H]12 | 68.3 |

## C10H21N3O2 (±0.2 kcal/mol)

| isomer | enthalpy above the lowest of these (kcal/mol) |
| --- | --- |
| CN(C)[C@H]1CO[C@H]2CC[C@](N)(CO)N[C@@H]12 | 0.0 |
| CN(C)[C@H]1CO[C@H]2CC[C@@](N)(CO)N[C@@H]12 | 0.4 |
| CN(C)[C@H]1CO[C@H]2CC[C@](N)(CO)N[C@H]12 | 3.6 |
| CN(C)[C@H]1CO[C@@H]2CC[C@](N)(CO)N[C@H]21 | 6.0 |